**Heats of reaction (computed, gas phase, 298.15 K, from a machine-learned potential, ±0.03 eV)**

reaction,heat of reaction (eV),ΔG (eV)
CC(CC(=O)O)OO + methylamine (CN) → CNC(=O)CC(C)OO + water (O),-0.339,-0.308
CC(CC(=O)O)OO + methanol (CO) → COC(=O)CC(C)OO + water (O),-0.232,-0.172
CC(CC(=O)O)OO → CC(C)OO + carbon dioxide (O=C=O),-0.262,-0.766
CC(CC(=O)O)OO + chlorine (ClCl) → CC(Cl)(CC(=O)O)OO + hydrogen chloride (Cl),-1.393,-1.350
CC(Cc1ccccc1)OO + dimethyl sulfide (CSC) → CC(O)Cc1ccccc1 + dimethyl sulfoxide (CS(C)=O),-1.995,-1.971
CC(Cc1ccccc1)OO + nitric acid (O[N+](=O)[O-]) → CC(Cc1cccc([N+](=O)[O-])c1)OO + water (O),-1.332,-1.260
CC(Cc1ccccc1)OO + nitric acid (O[N+](=O)[O-]) → CC(Cc1ccc([N+](=O)[O-])cc1)OO + water (O),-1.325,-1.264
CC(Cc1ccccc1)OO + chlorine (ClCl) → CC(Cc1ccc(Cl)cc1)OO + hydrogen chloride (Cl),-1.285,-1.254